**Computed reaction enthalpies from bond strengths (isolated molecules, 298.15 K, bond dissociation enthalpies in kJ/mol, ±2 kJ/mol)**

CNS(=O)(=O)c1cccc(Cl)c1 + methane (C) → ethane (CC) + NS(=O)(=O)c1cccc(Cl)c1
Broken: C-N in CNS(=O)(=O)c1cccc(Cl)c1 372, C-H in methane (C) 438
Formed: C-C in ethane (CC) 377, N-H in NS(=O)(=O)c1cccc(Cl)c1 444
ΔH = 810 - 821 = -11 kJ/mol

CNS(=O)(=O)c1cccc(N)c1 + chloromethane (CCl) → CS(=O)(=O)c1cccc(N)c1 + CNCl
Broken: S-N in CNS(=O)(=O)c1cccc(N)c1 311, C-Cl in chloromethane (CCl) 350
Formed: S-C in CS(=O)(=O)c1cccc(N)c1 300, N-Cl in CNCl 249
ΔH = 661 - 549 = 112 kJ/mol

CNS(=O)(=O)c1ccccc1 + chlorine (ClCl) → hydrogen chloride (Cl) + CNS(=O)(=O)c1cccc(Cl)c1
Broken: H-C in CNS(=O)(=O)c1ccccc1 473, Cl-Cl in chlorine (ClCl) 242
Formed: H-Cl in hydrogen chloride (Cl) 431, C-Cl in CNS(=O)(=O)c1cccc(Cl)c1 403
ΔH = 715 - 834 = -119 kJ/mol

COC(=O)CNS(=O)(=O)c1cccc(Br)c1 + chloromethane (CCl) → methane (C) + COC(=O)CNS(=O)(=O)c1cccc(Br)c1Cl
Broken: H-C in COC(=O)CNS(=O)(=O)c1cccc(Br)c1 483, C-Cl in chloromethane (CCl) 350
Formed: H-C in methane (C) 438, C-Cl in COC(=O)CNS(=O)(=O)c1cccc(Br)c1Cl 392
ΔH = 833 - 830 = 3 kJ/mol